Bond lengths and angles of C=C[C@H]1CO[C@@H](C)C1 (calculated, isolated molecules, atoms numbered as in the SMILES, hydrogens last)

bond: length (Å)
C1=C2: 1.332
C2-C3: 1.491
C3-C4: 1.533
C4-O5: 1.425
O5-C6: 1.431
C6-C7: 1.509
C6-C8: 1.519
C8-C3: 1.529

angle: value (degrees)
C1-C2-C3: 124.8
C2-C3-C4: 113.2
C2-C3-C8: 114.7
C4-C3-C8: 100.8
C3-C4-O5: 107.1
C4-O5-C6: 109.9
O5-C6-C7: 108.8
O5-C6-C8: 104.7
C7-C6-C8: 115.6
C6-C8-C3: 101.9